Bond dissociation enthalpies (calculated, gas phase, 298.15 K, some bonds left out, ±0.5 kcal/mol)

CSC1COC(S)C1

| bond | radicals formed | bond dissociation enthalpy (kcal/mol) |
| --- | --- | --- |
| C-S | [CH3] (methyl radical) + [S]C1COC(S)C1 | 74.2 |
| C-S | C[S] + SC1C[CH]CO1 | 70.4 |
| C-S | CSC1C[CH]OC1 + [SH] (sulfanyl radical) | 71.4 |
| C-H | [CH2]SC1COC(S)C1 + [H] (hydrogen atom) | 93.8 |
| C-H | CS[C]1COC(S)C1 + [H] (hydrogen atom) | 91.8 |
| C-H | CSC1[CH]OC(S)C1 + [H] (hydrogen atom) | 93.5 |
| C-H | CSC1CO[C](S)C1 + [H] (hydrogen atom) | 92.1 |
| S-H | CSC1COC([S])C1 + [H] (hydrogen atom) | 87.8 |
| C-H | CSC1[CH]C(S)OC1 + [H] (hydrogen atom) | 96.2 |

COc1ccc(C(O)(CC#N)OC)cc1

| bond | radicals formed | bond dissociation enthalpy (kcal/mol) |
| --- | --- | --- |
| C-O | [CH3] (methyl radical) + COC(O)(CC#N)c1ccc([O])cc1 | 66.1 |
| C-O | C[O] (methoxy radical) + COC(O)(CC#N)c1cc[c]cc1 | 102.4 |
| C-C | COc1cc[c]cc1 + CO[C](O)CC#N | 103.6 |
| C-O | CO[C](CC#N)c1ccc(OC)cc1 + [OH] (hydroxyl radical) | 93.2 |
| C-C | CO[C](O)c1ccc(OC)cc1 + [CH2]C#N | 74.7 |
| C-C | [CH2]C(O)(OC)c1ccc(OC)cc1 + [C]#N | 122.5 |
| C-O | COc1ccc([C](O)CC#N)cc1 + C[O] (methoxy radical) | 82.2 |
| C-O | COc1ccc(C([O])(O)CC#N)cc1 + [CH3] (methyl radical) | 86.3 |
| C-H | [CH2]Oc1ccc(C(O)(CC#N)OC)cc1 + [H] (hydrogen atom) | 98.0 |
| C-H | COc1[c]cc(C(O)(CC#N)OC)cc1 + [H] (hydrogen atom) | 114.3 |
| C-H | COc1c[c]c(C(O)(CC#N)OC)cc1 + [H] (hydrogen atom) | 112.9 |
| O-H | COc1ccc(C([O])(CC#N)OC)cc1 + [H] (hydrogen atom) | 108.7 |
| C-H | COc1ccc(C(O)([CH]C#N)OC)cc1 + [H] (hydrogen atom) | 95.9 |
| C-H | [CH2]OC(O)(CC#N)c1ccc(OC)cc1 + [H] (hydrogen atom) | 98.1 |

N#Cc1nccc(C(=O)O)n1

| bond | radicals formed | bond dissociation enthalpy (kcal/mol) |
| --- | --- | --- |
| C-C | [C]#N + O=C(O)c1ccn[c]n1 | 124.1 |
| C-C | N#Cc1n[c]ccn1 + O=[C]O | 99.6 |
| C-O | N#Cc1nccc([C]=O)n1 + [OH] (hydroxyl radical) | 112.8 |
| C-H | N#Cc1n[c]cc(C(=O)O)n1 + [H] (hydrogen atom) | 109.2 |
| C-H | N#Cc1nc[c]c(C(=O)O)n1 + [H] (hydrogen atom) | 117.8 |
| O-H | N#Cc1nccc(C([O])=O)n1 + [H] (hydrogen atom) | 113.6 |

CN1CNC2CSC2C1

| bond | radicals formed | bond dissociation enthalpy (kcal/mol) |
| --- | --- | --- |
| C-N | [CH3] (methyl radical) + C1[N]CC2SCC2N1 | 81.6 |
| C-H | [CH2]N1CNC2CSC2C1 + [H] (hydrogen atom) | 93.3 |
| C-H | CN1[CH]NC2CSC2C1 + [H] (hydrogen atom) | 91.8 |
| N-H | CN1C[N]C2CSC2C1 + [H] (hydrogen atom) | 97.2 |
| C-H | CN1CN[C]2CSC2C1 + [H] (hydrogen atom) | 96.0 |
| C-H | CN1CNC2[CH]SC2C1 + [H] (hydrogen atom) | 94.5 |
| C-H | CN1CNC2CS[C]2C1 + [H] (hydrogen atom) | 95.0 |
| C-H | CN1[CH]C2SCC2NC1 + [H] (hydrogen atom) | 87.8 |

CC(=O)C1CCCC(N)O1

| bond | radicals formed | bond dissociation enthalpy (kcal/mol) |
| --- | --- | --- |
| C-C | [CH3] (methyl radical) + NC1CCCC([C]=O)O1 | 85.6 |
| C-C | C[C]=O (acetyl radical) + NC1CCC[CH]O1 | 80.2 |
| C-N | CC(=O)C1CCC[CH]O1 + [NH2] (amino radical) | 90.5 |
| C-H | [CH2]C(=O)C1CCCC(N)O1 + [H] (hydrogen atom) | 95.5 |
| C-H | CC(=O)C1[CH]CCC(N)O1 + [H] (hydrogen atom) | 100.4 |
| C-H | CC(=O)C1C[CH]CC(N)O1 + [H] (hydrogen atom) | 99.0 |
| C-H | CC(=O)C1CC[CH]C(N)O1 + [H] (hydrogen atom) | 100.8 |
| C-H | CC(=O)C1CCC[C](N)O1 + [H] (hydrogen atom) | 94.2 |
| N-H | CC(=O)C1CCCC([NH])O1 + [H] (hydrogen atom) | 103.0 |

O=C(O)c1cnc[nH]1

| bond | radicals formed | bond dissociation enthalpy (kcal/mol) |
| --- | --- | --- |
| C-O | O=[C]c1cnc[nH]1 + [OH] (hydroxyl radical) | 110.1 |
| C-C | O=[C]O + [c]1cnc[nH]1 | 116.6 |
| O-H | [O]C(=O)c1cnc[nH]1 + [H] (hydrogen atom) | 112.0 |
| C-H | O=C(O)c1[c]nc[nH]1 + [H] (hydrogen atom) | 118.0 |
| C-H | O=C(O)c1cn[c][nH]1 + [H] (hydrogen atom) | 117.5 |
| N-H | O=C(O)C1=CN=C[N]1 + [H] (hydrogen atom) | 101.9 |

CC(=O)NCN=C=O

| bond | radicals formed | bond dissociation enthalpy (kcal/mol) |
| --- | --- | --- |
| C-C | [CH3] (methyl radical) + O=[C]NCN=C=O | 88.9 |
| C-N | C[C]=O (acetyl radical) + [NH]CN=C=O | 94.7 |
| C-N | CC([NH])=O + [CH2]N=C=O | 88.2 |
| C-N | [CH2]NC(C)=O + [N]=C=O | 83.8 |
| C-H | [CH2]C(=O)NCN=C=O + [H] (hydrogen atom) | 98.6 |
| N-H | CC(=O)[N]CN=C=O + [H] (hydrogen atom) | 107.8 |
| C-H | CC(=O)N[CH]N=C=O + [H] (hydrogen atom) | 88.0 |